Reaction energies, computed (isolated molecules, 298.15 K, from a machine-learned potential, ±0.6 kcal/mol):

reaction,heat of reaction (kcal/mol),ΔG (kcal/mol)
CS(=O)(=O)CC=CBr + C (methane) ⇌ CC=CBr + CS(C)(=O)=O (dimethyl sulfone),3.0,0.7
C=CN1CCN(N)CC1 + Cl (hydrogen chloride) ⇌ CC(Cl)N1CCN(N)CC1,-17.3,-6.7
CS(=O)(=O)CC(O)O ⇌ CS(=O)(=O)C=CO + O (water),13.4,1.9
CS(=O)(=O)C=CC1CC1 + [H][H] (hydrogen) ⇌ CS(=O)(=O)CCC1CC1,-28.6,-20.1
FC(F)(F)C1C=C1 + ClCl (chlorine) ⇌ FC(F)(F)C1(Cl)C=C1 + Cl (hydrogen chloride),-28.9,-28.0
[N-]=[N+]=CC(=O)CN + C (methane) ⇌ CC(=O)C=[N+]=[N-] + CN (methylamine),4.4,2.7